Computed electron affinities of radicals (isolated molecules, 298.15 K, machine-learned potential, ±1.9 kJ/mol)

radical	anion	electron affinity (kJ/mol)
O[N]C1CCNC1	O[N-]C1CCNC1	34
O[N]C1CCCNC1	O[N-]C1CCCNC1	47
[O]NC1CCNC1	[O-]NC1CCNC1	67
[O]NC1CCCNC1	[O-]NC1CCCNC1	68
ONC1CCC[N]C1	ONC1CCC[N-]C1	90
ONC1CC[N]C1	ONC1CC[N-]C1	92
[O]NC1CCN(C(F)F)c2c(F)cccc2C(C(F)F)S1	[O-]NC1CCN(C(F)F)c2c(F)cccc2C(C(F)F)S1	120